# Computed conformers of N[C@]1(B(O)O)CCC[C@@H](CO)C1 (gas phase, atoms numbered as in the SMILES, hydrogens last, machine-learned potential, ±0.1 kcal/mol)

conformer	shape	relative energy (kcal/mol)
1	H13-N1-C2-B3 159°; N1-C2-B3-O4 -15°; C2-B3-O4-H15 1°; C2-B3-O5-H16 178°; C8-C9-C10-O11 -174°; N1 on C2 axial; B3 on C2 equatorial; C10 on C9 equatorial; hydrogen bond O4-H···N1 2.11 Å	0.00
2	H13-N1-C2-B3 161°; N1-C2-B3-O4 -16°; C2-B3-O4-H15 1°; C2-B3-O5-H16 177°; C8-C9-C10-O11 -60°; N1 on C2 axial; B3 on C2 equatorial; C10 on C9 equatorial; hydrogen bond O4-H···N1 2.13 Å	0.26
3	H13-N1-C2-B3 161°; N1-C2-B3-O4 166°; C2-B3-O4-H15 177°; C2-B3-O5-H16 1°; C8-C9-C10-O11 -175°; N1 on C2 axial; B3 on C2 equatorial; C10 on C9 equatorial; hydrogen bond O5-H···N1 2.12 Å	0.42
4	H13-N1-C2-B3 -163°; N1-C2-B3-O4 30°; C2-B3-O4-H15 178°; C2-B3-O5-H16 -176°; C8-C9-C10-O11 -173°; N1 on C2 axial; B3 on C2 equatorial; C10 on C9 equatorial	6.70
5	H13-N1-C2-B3 -47°; N1-C2-B3-O4 -149°; C2-B3-O4-H15 -176°; C2-B3-O5-H16 178°; C8-C9-C10-O11 63°; N1 on C2 axial; B3 on C2 equatorial; C10 on C9 equatorial	7.16